Effects of one substituent, computed (gas phase, 298.15 K, from a machine-learned potential, ±2 kJ/mol)

Bond dissociation enthalpy:

| substituent | molecule | product | bond dissociation enthalpy (kJ/mol) |
| --- | --- | --- | --- |
| fluoro | CC(=O)CC(=O)NCF | CC(=O)C[C]=O + [NH]CF | 410 |
| chloro | CC(=O)CC(=O)NCCl | CC(=O)C[C]=O + [NH]CCl | 412 |
| carbamoyl | CC(=O)CC(=O)NCC(N)=O | CC(=O)C[C]=O + [NH]CC(N)=O | 413 |
| methoxycarbonyl | COC(=O)CNC(=O)CC(C)=O | COC(=O)C[NH] + CC(=O)C[C]=O | 414 |
| carboxy | CC(=O)CC(=O)NCC(=O)O | CC(=O)C[C]=O + [NH]CC(=O)O | 414 |
| methylthio | CSCNC(=O)CC(C)=O | CSC[NH] + CC(=O)C[C]=O | 414 |
| ethynyl | C#CCNC(=O)CC(C)=O | C#CC[NH] + CC(=O)C[C]=O | 414 |
| nitro | CC(=O)CC(=O)NC[N+](=O)[O-] | CC(=O)C[C]=O + [NH]C[N+](=O)[O-] | 414 |
| aminomethyl | CC(=O)CC(=O)NCCN | CC(=O)C[C]=O + [NH]CCN | 414 |
| formyl | CC(=O)CC(=O)NCC=O | CC(=O)C[C]=O + [NH]CC=O | 414 |
| acetyl | CC(=O)CNC(=O)CC(C)=O | CC(=O)C[NH] + CC(=O)C[C]=O | 415 |
| bromo | CC(=O)CC(=O)NCBr | CC(=O)C[C]=O + [NH]CBr | 415 |
| H | CNC(=O)CC(C)=O | C[NH] + CC(=O)C[C]=O | 415 |
| methyl | CCNC(=O)CC(C)=O | CC[NH] + CC(=O)C[C]=O | 415 |
| cyclopropyl | CC(=O)CC(=O)NCC1CC1 | CC(=O)C[C]=O + [NH]CC1CC1 | 415 |
| mercapto | CC(=O)CC(=O)NCS | CC(=O)C[C]=O + [NH]CS | 415 |
| ethyl | CCCNC(=O)CC(C)=O | CCC[NH] + CC(=O)C[C]=O | 416 |
| methoxy | COCNC(=O)CC(C)=O | COC[NH] + CC(=O)C[C]=O | 416 |
| cyano | CC(=O)CC(=O)NCC#N | CC(=O)C[C]=O + N#CC[NH] | 416 |
| amino | CC(=O)CC(=O)NCN | CC(=O)C[C]=O + [NH]CN | 416 |
| vinyl | C=CCNC(=O)CC(C)=O | C=CC[NH] + CC(=O)C[C]=O | 416 |
| tert-butyl | CC(=O)CC(=O)NCC(C)(C)C | CC(=O)C[C]=O + CC(C)(C)C[NH] | 416 |
| isopropyl | CC(=O)CC(=O)NCC(C)C | CC(=O)C[C]=O + CC(C)C[NH] | 416 |
| 4-cyanophenyl | CC(=O)CC(=O)NCc1ccc(C#N)cc1 | CC(=O)C[C]=O + N#Cc1ccc(C[NH])cc1 | 417 |
| phenyl | CC(=O)CC(=O)NCc1ccccc1 | CC(=O)C[C]=O + [NH]Cc1ccccc1 | 417 |
| dimethylamino | CC(=O)CC(=O)NCN(C)C | CC(=O)C[C]=O + CN(C)C[NH] | 417 |
| hydroxymethyl | CC(=O)CC(=O)NCCO | CC(=O)C[C]=O + [NH]CCO | 417 |
| trifluoromethyl | CC(=O)CC(=O)NCC(F)(F)F | CC(=O)C[C]=O + [NH]CC(F)(F)F | 418 |
| acetoxy | CC(=O)CC(=O)NCOC(C)=O | CC(=O)C[C]=O + CC(=O)OC[NH] | 419 |
| methylsulfonyl | CC(=O)CC(=O)NCS(C)(=O)=O | CC(=O)C[C]=O + CS(=O)(=O)C[NH] | 419 |
| 2-thienyl | CC(=O)CC(=O)NCc1cccs1 | CC(=O)C[C]=O + [NH]Cc1cccs1 | 419 |
| hydroxy | CC(=O)CC(=O)NCO | CC(=O)C[C]=O + [NH]CO | 419 |
| benzyl | CC(=O)CC(=O)NCCc1ccccc1 | CC(=O)C[C]=O + [NH]CCc1ccccc1 | 421 |
| 2-hydroxyethyl | CC(=O)CC(=O)NCCCO | CC(=O)C[C]=O + [NH]CCCO | 427 |

| substituent | molecule | product | bond dissociation enthalpy (kJ/mol) |
| --- | --- | --- | --- |
| acetoxy | COC(=O)C(NC(=O)c1ccccc1)OC(C)=O | COC(=O)C(NC(=O)c1cc[c]cc1)OC(C)=O + [H] | 470 |
| vinyl | C=CC(NC(=O)c1ccccc1)C(=O)OC | C=CC(NC(=O)c1cc[c]cc1)C(=O)OC + [H] | 471 |
| methyl | COC(=O)C(C)NC(=O)c1ccccc1 | COC(=O)C(C)NC(=O)c1cc[c]cc1 + [H] | 472 |
| tert-butyl | COC(=O)C(NC(=O)c1ccccc1)C(C)(C)C | COC(=O)C(NC(=O)c1cc[c]cc1)C(C)(C)C + [H] | 472 |
| isopropyl | COC(=O)C(NC(=O)c1ccccc1)C(C)C | COC(=O)C(NC(=O)c1cc[c]cc1)C(C)C + [H] | 472 |
| methoxycarbonyl | COC(=O)C(NC(=O)c1ccccc1)C(=O)OC | COC(=O)C(NC(=O)c1cc[c]cc1)C(=O)OC + [H] | 472 |
| ethyl | CCC(NC(=O)c1ccccc1)C(=O)OC | CCC(NC(=O)c1cc[c]cc1)C(=O)OC + [H] | 472 |
| cyclopropyl | COC(=O)C(NC(=O)c1ccccc1)C1CC1 | COC(=O)C(NC(=O)c1cc[c]cc1)C1CC1 + [H] | 472 |
| acetyl | COC(=O)C(NC(=O)c1ccccc1)C(C)=O | COC(=O)C(NC(=O)c1cc[c]cc1)C(C)=O + [H] | 472 |
| aminomethyl | COC(=O)C(CN)NC(=O)c1ccccc1 | COC(=O)C(CN)NC(=O)c1cc[c]cc1 + [H] | 472 |
| formyl | COC(=O)C(C=O)NC(=O)c1ccccc1 | COC(=O)C(C=O)NC(=O)c1cc[c]cc1 + [H] | 472 |
| ethynyl | C#CC(NC(=O)c1ccccc1)C(=O)OC | C#CC(NC(=O)c1cc[c]cc1)C(=O)OC + [H] | 472 |
| H | COC(=O)CNC(=O)c1ccccc1 | COC(=O)CNC(=O)c1cc[c]cc1 + [H] | 472 |
| acetamido | COC(=O)C(NC(C)=O)NC(=O)c1ccccc1 | COC(=O)C(NC(C)=O)NC(=O)c1cc[c]cc1 + [H] | 472 |
| mercapto | COC(=O)C(S)NC(=O)c1ccccc1 | COC(=O)C(S)NC(=O)c1cc[c]cc1 + [H] | 472 |
| hydroxy | COC(=O)C(O)NC(=O)c1ccccc1 | COC(=O)C(O)NC(=O)c1cc[c]cc1 + [H] | 472 |
| amino | COC(=O)C(N)NC(=O)c1ccccc1 | COC(=O)C(N)NC(=O)c1cc[c]cc1 + [H] | 472 |
| methoxy | COC(=O)C(NC(=O)c1ccccc1)OC | COC(=O)C(NC(=O)c1cc[c]cc1)OC + [H] | 472 |
| trifluoromethyl | COC(=O)C(NC(=O)c1ccccc1)C(F)(F)F | COC(=O)C(NC(=O)c1cc[c]cc1)C(F)(F)F + [H] | 473 |
| hydroxymethyl | COC(=O)C(CO)NC(=O)c1ccccc1 | COC(=O)C(CO)NC(=O)c1cc[c]cc1 + [H] | 473 |
| carbamoyl | COC(=O)C(NC(=O)c1ccccc1)C(N)=O | COC(=O)C(NC(=O)c1cc[c]cc1)C(N)=O + [H] | 473 |
| chloro | COC(=O)C(Cl)NC(=O)c1ccccc1 | COC(=O)C(Cl)NC(=O)c1cc[c]cc1 + [H] | 473 |
| bromo | COC(=O)C(Br)NC(=O)c1ccccc1 | COC(=O)C(Br)NC(=O)c1cc[c]cc1 + [H] | 473 |
| fluoro | COC(=O)C(F)NC(=O)c1ccccc1 | COC(=O)C(F)NC(=O)c1cc[c]cc1 + [H] | 473 |
| cyano | COC(=O)C(C#N)NC(=O)c1ccccc1 | COC(=O)C(C#N)NC(=O)c1cc[c]cc1 + [H] | 473 |
| nitro | COC(=O)C(NC(=O)c1ccccc1)[N+](=O)[O-] | COC(=O)C(NC(=O)c1cc[c]cc1)[N+](=O)[O-] + [H] | 473 |
| methylsulfonyl | COC(=O)C(NC(=O)c1ccccc1)S(C)(=O)=O | COC(=O)C(NC(=O)c1cc[c]cc1)S(C)(=O)=O + [H] | 473 |
| carboxy | COC(=O)C(NC(=O)c1ccccc1)C(=O)O | COC(=O)C(NC(=O)c1cc[c]cc1)C(=O)O + [H] | 473 |
| methylthio | COC(=O)C(NC(=O)c1ccccc1)SC | COC(=O)C(NC(=O)c1cc[c]cc1)SC + [H] | 473 |
| dimethylamino | COC(=O)C(NC(=O)c1ccccc1)N(C)C | COC(=O)C(NC(=O)c1cc[c]cc1)N(C)C + [H] | 478 |

Proton affinity:

| substituent | molecule | product | proton affinity (kJ/mol) |
| --- | --- | --- | --- |
| cyano | C=Cc1cnc(C#N)cn1 | C=Cc1c[nH+]c(C#N)cn1 | 841 |
| nitro | C=Cc1cnc([N+](=O)[O-])cn1 | C=Cc1c[nH+]c([N+](=O)[O-])cn1 | 842 |
| fluoro | C=Cc1cnc(F)cn1 | C=Cc1c[nH+]c(F)cn1 | 847 |
| trifluoromethyl | C=Cc1cnc(C(F)(F)F)cn1 | C=Cc1c[nH+]c(C(F)(F)F)cn1 | 855 |
| chloro | C=Cc1cnc(Cl)cn1 | C=Cc1c[nH+]c(Cl)cn1 | 869 |
| methylsulfonyl | C=Cc1cnc(S(C)(=O)=O)cn1 | C=Cc1c[nH+]c(S(C)(=O)=O)cn1 | 872 |
| bromo | C=Cc1cnc(Br)cn1 | C=Cc1c[nH+]c(Br)cn1 | 873 |
| hydroxy | C=Cc1cnc(O)cn1 | C=Cc1c[nH+]c(O)cn1 | 878 |
| formyl | C=Cc1cnc(C=O)cn1 | C=Cc1c[nH+]c(C=O)cn1 | 881 |
| carboxy | C=Cc1cnc(C(=O)O)cn1 | C=Cc1c[nH+]c(C(=O)O)cn1 | 887 |
| mercapto | C=Cc1cnc(S)cn1 | C=Cc1c[nH+]c(S)cn1 | 888 |
| carbamoyl | C=Cc1cnc(C(N)=O)cn1 | C=Cc1c[nH+]c(C(N)=O)cn1 | 892 |
| H | C=Cc1cnccn1 | C=Cc1c[nH+]ccn1 | 894 |
| methoxy | C=Cc1cnc(OC)cn1 | C=Cc1c[nH+]c(OC)cn1 | 897 |
| ethynyl | C#Cc1cnc(C=C)cn1 | C#Cc1cnc(C=C)c[nH+]1 | 898 |
| acetyl | C=Cc1cnc(C(C)=O)cn1 | C=Cc1c[nH+]c(C(C)=O)cn1 | 900 |
| methylthio | C=Cc1cnc(SC)cn1 | C=Cc1c[nH+]c(SC)cn1 | 903 |
| vinyl | C=Cc1cnc(C=C)cn1 | C=Cc1c[nH+]c(C=C)cn1 | 908 |
| acetoxy | C=Cc1cnc(OC(C)=O)cn1 | C=Cc1c[nH+]c(OC(C)=O)cn1 | 909 |
| methoxycarbonyl | C=Cc1cnc(C(=O)OC)cn1 | C=Cc1c[nH+]c(C(=O)OC)cn1 | 911 |
| amino | C=Cc1cnc(N)cn1 | C=Cc1c[nH+]c(N)cn1 | 913 |
| cyclopropyl | C=Cc1cnc(C2CC2)cn1 | C=Cc1c[nH+]c(C2CC2)cn1 | 914 |
| ethyl | C=Cc1cnc(CC)cn1 | C=Cc1c[nH+]c(CC)cn1 | 915 |
| isopropyl | C=Cc1cnc(C(C)C)cn1 | C=Cc1c[nH+]c(C(C)C)cn1 | 919 |
| hydroxymethyl | C=Cc1cnc(CO)cn1 | C=Cc1c[nH+]c(CO)cn1 | 921 |
| phenyl | C=Cc1cnc(-c2ccccc2)cn1 | C=Cc1c[nH+]c(-c2ccccc2)cn1 | 923 |
| tert-butyl | C=Cc1cnc(C(C)(C)C)cn1 | C=Cc1c[nH+]c(C(C)(C)C)cn1 | 927 |
| benzyl | C=Cc1cnc(Cc2ccccc2)cn1 | C=Cc1c[nH+]c(Cc2ccccc2)cn1 | 937 |
| dimethylamino | C=Cc1cnc(N(C)C)cn1 | C=Cc1c[nH+]c(N(C)C)cn1 | 941 |
| aminomethyl | C=Cc1cnc(CN)cn1 | C=Cc1c[nH+]c(CN)cn1 | 948 |